Calculated bonds broken and formed (isolated molecules, 298.15 K, bond dissociation enthalpies in kJ/mol, ±2 kJ/mol)

N#CCC1C=CC1 + Cl -> N#CCCl + C1=CCC1: ΔH 67 kJ/mol
  broken: C-C in N#CCC1C=CC1 313, Cl-H in Cl 431
  formed: C-Cl in N#CCCl 297, C-H in C1=CCC1 380

CC1CCC1[Si](C)(C)C + C -> CCC1CCC1[Si](C)(C)C + [H][H]: ΔH 52 kJ/mol
  broken: C-H in CC1CCC1[Si](C)(C)C 419, C-H in C 438
  formed: C-C in CCC1CCC1[Si](C)(C)C 370, H-H in [H][H] 435